Reaction thermochemistry, computed (isolated molecules, 298.15 K, machine-learned potential, ±0.03 eV):

{"reaction": "C=CC1CCCC(C)O1 + bromine (BrBr) → CC1CCCC(C(Br)CBr)O1", "delta_h_ev": -1.295, "gibbs_energy_of_reaction_ev": -0.790, "log10_k": 13.3}
{"reaction": "C=CC1CCCC(C)O1 + hydrogen ([H][H]) → CCC1CCCC(C)O1", "delta_h_ev": -1.369, "gibbs_energy_of_reaction_ev": -0.998, "log10_k": 16.9}
{"reaction": "C=CC1CCCC(C)O1 + methane (C) → ethylene (C=C) + CC1CCCC(C)O1", "delta_h_ev": 0.156, "gibbs_energy_of_reaction_ev": 0.116, "log10_k": -2.0}
{"reaction": "C=CC1CCCC(C)O1 + chlorine (ClCl) → C=CC1CCCC(CCl)O1 + hydrogen chloride (Cl)", "delta_h_ev": -1.201, "gibbs_energy_of_reaction_ev": -1.185, "log10_k": 20.0}